Computed enthalpies of isomers of C8H16O (gas phase, 298.15 K, from a machine-learned potential, ±0.8 kJ/mol)

isomer,relative enthalpy (kJ/mol)
CC(C)(C)[C@@H]1CC[C@@H]1O,14
CC(C)(C)[C@@H]1CC[C@H]1O,0